Tautomeric equilibria (computed, isolated molecules, 298.15 K, ±1.4 to 3 kJ/mol)

tautomer A                     tautomer B                    ΔH (A to B) (kJ/mol)  ΔG (A to B) (kJ/mol)
N#Cc1cc(=N)[nH][nH]1           N#Cc1cc(N)n[nH]1              -100                  -102
N#CC1=NNC(=N)C1                N#Cc1cc(N)n[nH]1              -66                   -64
N#Cc1cc(N)[nH]n1               N#Cc1cc(N)n[nH]1              -6                    -5
N#CC1=NN=C(N)C1                N#Cc1cc(N)n[nH]1              -65                   -64
C=C(O)ON1CC(Cl)CC1=O           CC(=O)ON1CC(Cl)CC1=O          -97                   -101
CC(=O)ON1CC(Cl)C=C1O           CC(=O)ON1CC(Cl)CC1=O          -69                   -70
C=C(O)ON1CC(Cl)C=C1O           CC(=O)ON1CC(Cl)CC1=O          -178                  -180
CC(O)=NC(O)(O)C[Si](C)(C)C     CC(=O)NC(O)(O)C[Si](C)(C)C    -49                   -53
C=C(O)NC(O)(O)C[Si](C)(C)C     CC(=O)NC(O)(O)C[Si](C)(C)C    -114                  -117
C=CC(OC=N)C(=N)O               C=CC(OC=N)C(N)=O              -48                   -50
C=CC(OC=N)=C(N)O               C=CC(OC=N)C(N)=O              -70                   -73
CC(O)=NCOc1ccccc1P(C)C         CC(=O)NCOc1ccccc1P(C)C        -43                   -48
C=C(O)NCOc1ccccc1P(C)C         CC(=O)NCOc1ccccc1P(C)C        -100                  -102
CC(O)=Nc1cc2cccc(Br)c2[nH]1    CC(=O)Nc1cc2cccc(Br)c2[nH]1   -44                   -46
CC(=O)NC1=Nc2c(Br)cccc2C1      CC(=O)Nc1cc2cccc(Br)c2[nH]1   -21                   -20
C=C(O)NC1=Nc2c(Br)cccc2C1      CC(=O)Nc1cc2cccc(Br)c2[nH]1   -102                  -106
CC(=O)N=C1Cc2cccc(Br)c2N1      CC(=O)Nc1cc2cccc(Br)c2[nH]1   -22                   -23
CC(O)=CCOO                     CC(=O)CCOO                    -38                   -38
C=C(O)CCOO                     CC(=O)CCOO                    -49                   -51
CC(C)COC(O)=NCc1ccccc1         CC(C)COC(=O)NCc1ccccc1        -82                   -83
COC(=O)C1C=CC(=Cc2ccccc2)C=N1  COC(=O)c1ccc(Cc2ccccc2)cn1    -108                  -108
COC(O)=c1ccc(=Cc2ccccc2)cn1    COC(=O)c1ccc(Cc2ccccc2)cn1    -129                  -130
COC(=O)c1cccc(C=CC=C(O)OC)c1   COC(=O)CC=Cc1cccc(C(=O)OC)c1  -79                   -80
C=CCOC(O)=NCC#N                C=CCOC(=O)NCC#N               -73                   -73